## Vibrations of C=C/C=C/CC(C)(C)C, C9H16, computed (gas phase, harmonic)

Frequencies (harmonic, cm-1): 42, 59, 137, 162, 195, 235, 268, 278, 286, 322, 335, 380, 409, 449, 469, 552, 656, 755, 852, 900, 918, 932, 952, 953, 960, 964, 976, 1032, 1038, 1057, 1104, 1158, 1221, 1237, 1282, 1292, 1314, 1328, 1336, 1359, 1401, 1403, 1428, 1458, 1480, 1486, 1491, 1493, 1511, 1514, 1524, 1651, 1708, 3008, 3022, 3024, 3029, 3059, 3096, 3098, 3100, 3103, 3107, 3112, 3135, 3141, 3146, 3156, 3242
Zero-point energy: 141.9 kcal/mol
Entropy at 298.15 K (vibrations below 60 cm^-1 counted as 60): 427.0 J/(mol K)
Rotational constants (GHz): 3.747, 0.660, 0.653